# Effects of one substituent, computed (gas phase, 298.15 K, machine-learned potential, ±2 kJ/mol)

## Bond dissociation enthalpy

substituent	molecule	product	bond dissociation enthalpy (kJ/mol)
tert-butyl	CN(CC(C)(C)C)C(=O)CF	[CH3] + CC(C)(C)C[N]C(=O)CF	365.6
aminomethyl	CN(CCN)C(=O)CF	[CH3] + NCC[N]C(=O)CF	369.9
dimethylamino	CN(C)CN(C)C(=O)CF	CN(C)C[N]C(=O)CF + [CH3]	372.1
isopropyl	CC(C)CN(C)C(=O)CF	CC(C)C[N]C(=O)CF + [CH3]	372.3
ethyl	CCCN(C)C(=O)CF	CCC[N]C(=O)CF + [CH3]	372.6
H	CN(C)C(=O)CF	[CH3] + C[N]C(=O)CF	372.9
methyl	CCN(C)C(=O)CF	CC[N]C(=O)CF + [CH3]	373.0
cyclopropyl	CN(CC1CC1)C(=O)CF	[CH3] + O=C(CF)[N]CC1CC1	374.5
hydroxymethyl	CN(CCO)C(=O)CF	[CH3] + O=C(CF)[N]CCO	375.6
amino	CN(CN)C(=O)CF	[CH3] + NC[N]C(=O)CF	377.8
phenyl	CN(Cc1ccccc1)C(=O)CF	[CH3] + O=C(CF)[N]Cc1ccccc1	377.9
methoxycarbonyl	COC(=O)CN(C)C(=O)CF	COC(=O)C[N]C(=O)CF + [CH3]	378.7
methylthio	CSCN(C)C(=O)CF	CSC[N]C(=O)CF + [CH3]	378.7
carboxy	CN(CC(=O)O)C(=O)CF	[CH3] + O=C(O)C[N]C(=O)CF	379.0
vinyl	C=CCN(C)C(=O)CF	C=CC[N]C(=O)CF + [CH3]	379.2
4-fluorophenyl	CN(Cc1ccc(F)cc1)C(=O)CF	[CH3] + O=C(CF)[N]Cc1ccc(F)cc1	379.7
mercapto	CN(CS)C(=O)CF	[CH3] + O=C(CF)[N]CS	379.8
methoxy	COCN(C)C(=O)CF	COC[N]C(=O)CF + [CH3]	380.2
trifluoromethyl	CN(CC(F)(F)F)C(=O)CF	[CH3] + O=C(CF)[N]CC(F)(F)F	380.3
acetyl	CC(=O)CN(C)C(=O)CF	CC(=O)C[N]C(=O)CF + [CH3]	380.6
ethynyl	C#CCN(C)C(=O)CF	C#CC[N]C(=O)CF + [CH3]	380.7
hydroxy	CN(CO)C(=O)CF	[CH3] + O=C(CF)[N]CO	381.3
benzyl	CN(CCc1ccccc1)C(=O)CF	[CH3] + O=C(CF)[N]CCc1ccccc1	382.3
cyano	CN(CC#N)C(=O)CF	[CH3] + N#CC[N]C(=O)CF	383.4
formyl	CN(CC=O)C(=O)CF	[CH3] + O=CC[N]C(=O)CF	383.6
carbamoyl	CN(CC(N)=O)C(=O)CF	[CH3] + NC(=O)C[N]C(=O)CF	384.4
fluoro	CN(CF)C(=O)CF	[CH3] + O=C(CF)[N]CF	388.0
methylsulfonyl	CN(CS(C)(=O)=O)C(=O)CF	[CH3] + CS(=O)(=O)C[N]C(=O)CF	389.1
nitro	CN(C[N+](=O)[O-])C(=O)CF	[CH3] + O=C(CF)[N]C[N+](=O)[O-]	389.3
acetamido	CC(=O)NCN(C)C(=O)CF	CC(=O)NC[N]C(=O)CF + [CH3]	389.7
acetoxy	CC(=O)OCN(C)C(=O)CF	CC(=O)OC[N]C(=O)CF + [CH3]	390.6
chloro	CN(CCl)C(=O)CF	[CH3] + O=C(CF)[N]CCl	390.9
bromo	CN(CBr)C(=O)CF	[CH3] + O=C(CF)[N]CBr	395.0

## Deprotonation enthalpy

substituent	molecule	product	deprotonation enthalpy (kJ/mol)
phenoxy	CC(=O)CC(=O)C(=O)COc1ccccc1	CC(=O)[CH-]C(=O)C(=O)COc1ccccc1	1367.6
chloromethyl	CC(=O)CC(=O)C(=O)CCCl	CC(=O)[CH-]C(=O)C(=O)CCCl	1372.0
chloro	CC(=O)CC(=O)C(=O)CCl	CC(=O)[CH-]C(=O)C(=O)CCl	1374.0
mercapto	CC(=O)CC(=O)C(=O)CS	CC(=O)[CH-]C(=O)C(=O)CS	1378.6
amino	CC(=O)CC(=O)C(=O)CN	CC(=O)[CH-]C(=O)C(=O)CN	1381.7
H	CC(=O)CC(=O)C(C)=O	CC(=O)[CH-]C(=O)C(C)=O	1392.0

## Imine formation with methylamine with CN

substituent	molecule	product	reaction enthalpy (kJ/mol)
cyano	CSCC(=O)CC(O)C#N	CN=C(CSC)CC(O)C#N + O	-6.0
nitro	CSCC(=O)CC(O)[N+](=O)[O-]	CN=C(CSC)CC(O)[N+](=O)[O-] + O	-2.5
4-nitrophenyl	CSCC(=O)CC(O)c1ccc([N+](=O)[O-])cc1	CN=C(CSC)CC(O)c1ccc([N+](=O)[O-])cc1 + O	-2.2
H	CSCC(=O)CCO	CN=C(CCO)CSC + O	-0.2
silyl	CSCC(=O)CC(O)[SiH3]	CN=C(CSC)CC(O)[SiH3] + O	-0.1
ethyl	CCC(O)CC(=O)CSC	CCC(O)CC(CSC)=NC + O	-0.1